Isomers of C11H17N5S2 (calculated, gas phase, 298.15 K, machine-learned potential, ±0.3 kcal/mol)

isomer: ΔH relative to the lowest isomer listed (kcal/mol)
C(=N\c1cnn[nH]1)/[C@@]12CCNCC[C@H]1CSCS2: 0.0
C(=N\c1cnn[nH]1)/[C@@]12CCNCC[C@@H]1CSCS2: 0.8
C(=N/c1cnn[nH]1)/[C@@]12CCNCC[C@@H]1CSCS2: 6.2
C(=N/c1cnn[nH]1)/[C@@]12CCNCC[C@H]1CSCS2: 7.7